**Conformers (computed, isolated molecules, atoms numbered as in the SMILES, hydrogens last, ±0.1 kcal/mol)**

CC(=O)C[C@H](C=O)CCO:

conformer: shape | energy above the lowest (kcal/mol)
- 1: C1-C2-C4-C5 176°; C2-C4-C5-C6 -143°; C4-C5-C6-O7 3°; C4-C5-C8-C9 -64°; C5-C8-C9-O10 -61°; hydrogen bond O10-H···O3 1.96 Å | 0.00
- 2: C1-C2-C4-C5 -123°; C2-C4-C5-C6 70°; C4-C5-C6-O7 -8°; C4-C5-C8-C9 -62°; C5-C8-C9-O10 64°; hydrogen bond O10-H···O3 1.96 Å | 1.83
- 3: C1-C2-C4-C5 -161°; C2-C4-C5-C6 -150°; C4-C5-C6-O7 -128°; C4-C5-C8-C9 -62°; C5-C8-C9-O10 73° | 2.16
- 4: C1-C2-C4-C5 150°; C2-C4-C5-C6 -67°; C4-C5-C6-O7 -3°; C4-C5-C8-C9 58°; C5-C8-C9-O10 63° | 2.57
- 5: C1-C2-C4-C5 -131°; C2-C4-C5-C6 63°; C4-C5-C6-O7 -3°; C4-C5-C8-C9 -54°; C5-C8-C9-O10 -53° | 2.96

CC/N=C/C=C\OC(F)(F)F:

- 1: C1-C2-N3-C4 120°; N3-C4-C5-C6 180°; C5-C6-O7-C8 -176°; C6-O7-C8-F9 -180° | 0.00
- 2: C1-C2-N3-C4 -119°; N3-C4-C5-C6 180°; C5-C6-O7-C8 -174°; C6-O7-C8-F9 -180° | 0.00
- 3: C1-C2-N3-C4 121°; N3-C4-C5-C6 179°; C5-C6-O7-C8 -1°; C6-O7-C8-F9 -178° | 5.31